## Proton affinities (calculated, gas phase, 298.15 K, ±0.6 kcal/mol)

### COc1cc(F)c[nH]1

{"ion_formed": "C[OH+]c1cc(F)c[nH]1", "atom": "O", "proton_affinity_kcal_per_mol": 177.5}

### COc1cc(F)ncc1S(=O)(=O)NCCC(C)(C)C

{"ion_formed": "COc1cc(F)[nH+]cc1S(=O)(=O)NCCC(C)(C)C", "atom": "N", "proton_affinity_kcal_per_mol": 215.8}
{"ion_formed": "COc1cc(F)ncc1S(=O)(=[OH+])NCCC(C)(C)C", "atom": "O", "proton_affinity_kcal_per_mol": 200.0}